Conformers, calculated (gas phase, atoms numbered as in the SMILES, hydrogens last, from a machine-learned potential, ±0.4 kJ/mol)

**C[C@@H]1[C@@H]([C@@H](C#N)Nc2ccccc2)[N@]1C(C)(C)CC(F)(F)F**

| conformer | shape | ΔE (kJ/mol) |
| --- | --- | --- |
| 1 | C2-C3-C4-C5 -80°; C3-C4-N7-C8 156°; C4-N7-C8-C9 -156°; C3-N14-C15-C16 70°; N14-C15-C18-C19 63°; hydrogen bond N7-H···N14 2.12 Å | 0.00 |
| 2 | C2-C3-C4-C5 -78°; C3-C4-N7-C8 158°; C4-N7-C8-C9 -158°; C3-N14-C15-C16 -40°; N14-C15-C18-C19 177°; hydrogen bond N7-H···N14 2.12 Å | 1.34 |
| 3 | C2-C3-C4-C5 16°; C3-C4-N7-C8 174°; C4-N7-C8-C9 -16°; C3-N14-C15-C16 -37°; N14-C15-C18-C19 177° | 3.48 |
| 4 | C2-C3-C4-C5 -82°; C3-C4-N7-C8 161°; C4-N7-C8-C9 -158°; C3-N14-C15-C16 -152°; N14-C15-C18-C19 64°; hydrogen bond N7-H···N14 2.15 Å | 3.63 |
| 5 | C2-C3-C4-C5 -79°; C3-C4-N7-C8 159°; C4-N7-C8-C9 -158°; C3-N14-C15-C16 -161°; N14-C15-C18-C19 161°; hydrogen bond N7-H···N14 2.12 Å | 6.10 |

**C[C@@H]1[C@@H]([C@H](C#N)Nc2ccccc2)[N@@]1C(C)(C)CC(F)(F)F**

| conformer | shape | ΔE (kJ/mol) |
| --- | --- | --- |
| 1 | C2-C3-C4-C5 -82°; C3-C4-N7-C8 -157°; C4-N7-C8-C9 -20°; C3-N14-C15-C16 18°; N14-C15-C18-C19 67° | 0.00 |
| 2 | C2-C3-C4-C5 -89°; C3-C4-N7-C8 -179°; C4-N7-C8-C9 19°; C3-N14-C15-C16 -85°; N14-C15-C18-C19 54° | 3.99 |
| 3 | C2-C3-C4-C5 -93°; C3-C4-N7-C8 67°; C4-N7-C8-C9 0°; C3-N14-C15-C16 159°; N14-C15-C18-C19 172° | 8.20 |
| 4 | C2-C3-C4-C5 -4°; C3-C4-N7-C8 -166°; C4-N7-C8-C9 -131°; C3-N14-C15-C16 151°; N14-C15-C18-C19 65° | 10.89 |
| 5 | C2-C3-C4-C5 -87°; C3-C4-N7-C8 70°; C4-N7-C8-C9 175°; C3-N14-C15-C16 44°; N14-C15-C18-C19 -84° | 13.33 |

**C[C@@H]1[C@@H]([C@H](C#N)Nc2ccccc2)[N@]1C(C)(C)CC(F)(F)F**

| conformer | shape | ΔE (kJ/mol) |
| --- | --- | --- |
| 1 | C2-C3-C4-C5 157°; C3-C4-N7-C8 178°; C4-N7-C8-C9 20°; C3-N14-C15-C16 -14°; N14-C15-C18-C19 65° | 0.00 |
| 2 | C2-C3-C4-C5 -92°; C3-C4-N7-C8 48°; C4-N7-C8-C9 -149°; C3-N14-C15-C16 -12°; N14-C15-C18-C19 49° | 5.50 |
| 3 | C2-C3-C4-C5 161°; C3-C4-N7-C8 178°; C4-N7-C8-C9 19°; C3-N14-C15-C16 84°; N14-C15-C18-C19 162° | 7.20 |
| 4 | C2-C3-C4-C5 158°; C3-C4-N7-C8 179°; C4-N7-C8-C9 17°; C3-N14-C15-C16 103°; N14-C15-C18-C19 -164° | 7.45 |
| 5 | C2-C3-C4-C5 -93°; C3-C4-N7-C8 -162°; C4-N7-C8-C9 -23°; C3-N14-C15-C16 80°; N14-C15-C18-C19 175° | 12.25 |

**C[C@@H]1[C@@H](C(F)(F)F)C[C@@]1(S)NCCOC1CCCCC1**

| conformer | shape | ΔE (kJ/mol) |
| --- | --- | --- |
| 1 | C2-C3-C4-F5 174°; C8-C9-S10-H28 -162°; C8-C9-N11-C12 167°; C9-N11-C12-C13 179°; N11-C12-C13-O14 -64°; O14 on C15 equatorial | 0.00 |
| 2 | C2-C3-C4-F5 173°; C8-C9-S10-H28 74°; C8-C9-N11-C12 54°; C9-N11-C12-C13 158°; N11-C12-C13-O14 -52°; O14 on C15 equatorial; hydrogen bond N11-H···O14 2.25 Å | 10.31 |
| 3 | C2-C3-C4-F5 173°; C8-C9-S10-H28 -165°; C8-C9-N11-C12 -164°; C9-N11-C12-C13 -68°; N11-C12-C13-O14 95°; O14 on C15 equatorial | 10.79 |
| 4 | C2-C3-C4-F5 174°; C8-C9-S10-H28 -161°; C8-C9-N11-C12 168°; C9-N11-C12-C13 -176°; N11-C12-C13-O14 67°; O14 on C15 equatorial | 11.03 |
| 5 | C2-C3-C4-F5 -67°; C8-C9-S10-H28 -165°; C8-C9-N11-C12 151°; C9-N11-C12-C13 82°; N11-C12-C13-O14 -90°; O14 on C15 axial | 16.11 |

**C[C@@H]1[C@@H](C(F)(F)F)C[C@]1(S)NCCOC1CCCCC1**

| conformer | shape | ΔE (kJ/mol) |
| --- | --- | --- |
| 1 | C2-C3-C4-F5 53°; C8-C9-S10-H28 -73°; C8-C9-N11-C12 76°; C9-N11-C12-C13 -178°; N11-C12-C13-O14 -62°; O14 on C15 equatorial | 0.00 |
| 2 | C2-C3-C4-F5 52°; C8-C9-S10-H28 -65°; C8-C9-N11-C12 90°; C9-N11-C12-C13 -68°; N11-C12-C13-O14 79°; O14 on C15 axial | 6.28 |
| 3 | C2-C3-C4-F5 172°; C8-C9-S10-H28 52°; C8-C9-N11-C12 86°; C9-N11-C12-C13 -62°; N11-C12-C13-O14 -59°; O14 on C15 axial | 13.01 |
| 4 | C2-C3-C4-F5 -65°; C8-C9-S10-H28 59°; C8-C9-N11-C12 -175°; C9-N11-C12-C13 166°; N11-C12-C13-O14 -62°; O14 on C15 equatorial | 15.40 |
| 5 | C2-C3-C4-F5 53°; C8-C9-S10-H28 172°; C8-C9-N11-C12 73°; C9-N11-C12-C13 109°; N11-C12-C13-O14 172°; O14 on C15 axial | 16.01 |

**C[C@@H]1[C@H](C(F)(F)F)C[C@@]1(S)NCCOC1CCCCC1**

| conformer | shape | ΔE (kJ/mol) |
| --- | --- | --- |
| 1 | C2-C3-C4-F5 179°; C8-C9-S10-H28 -48°; C8-C9-N11-C12 172°; C9-N11-C12-C13 -178°; N11-C12-C13-O14 -63°; O14 on C15 equatorial | 0.00 |
| 2 | C2-C3-C4-F5 -55°; C8-C9-S10-H28 -46°; C8-C9-N11-C12 166°; C9-N11-C12-C13 163°; N11-C12-C13-O14 -55°; O14 on C15 equatorial; hydrogen bond N11-H···O14 2.29 Å | 5.44 |
| 3 | C2-C3-C4-F5 -60°; C8-C9-S10-H28 -166°; C8-C9-N11-C12 -174°; C9-N11-C12-C13 -69°; N11-C12-C13-O14 77°; O14 on C15 equatorial | 10.31 |
| 4 | C2-C3-C4-F5 -55°; C8-C9-S10-H28 -168°; C8-C9-N11-C12 171°; C9-N11-C12-C13 -171°; N11-C12-C13-O14 -177°; O14 on C15 equatorial | 14.45 |
| 5 | C2-C3-C4-F5 178°; C8-C9-S10-H28 177°; C8-C9-N11-C12 -62°; C9-N11-C12-C13 165°; N11-C12-C13-O14 -60°; O14 on C15 equatorial | 15.26 |